Deprotonation enthalpies of C=CCC(N)CC(N)=O (calculated, isolated molecules, 298.15 K, ±0.5 kcal/mol)

| ion formed | atom | deprotonation enthalpy (kcal/mol) |
| --- | --- | --- |
| C=CCC(N)CC([NH-])=O | N | 359.2 |
| C=CCC(N)[CH-]C(N)=O | C | 372.1 |